Calculated reaction enthalpies from bond strengths (gas phase, 298.15 K, bond dissociation enthalpies in kcal/mol, ±0.5 kcal/mol):

C=CCCC(C)CN + OO -> CO + C=CCCC(O)CN: ΔH -52.0 kcal/mol
  broken: C-C in C=CCCC(C)CN 88.3, O-O in OO 50.1
  formed: C-O in CO 91.8, C-O in C=CCCC(O)CN 98.6